**Electron affinities of radicals, calculated (gas phase, 298.15 K, ±2 kJ/mol)**

radical	anion	electron affinity (kJ/mol)
O=C([CH]O)C(=O)C1CCC1	O=C([CH-]O)C(=O)C1CCC1	200.0
O=C(CO)C(=O)[C]1CCC1	O=C(CO)C(=O)[C-]1CCC1	234.6
O=C([CH]O)C(=O)C(F)F	O=C([CH-]O)C(=O)C(F)F	244.4
O=C(CO)C(=O)[C](F)F	O=C(CO)C(=O)[C-](F)F	266.0
[O]CC(=O)C(=O)C1CCC1	O=C(C[O-])C(=O)C1CCC1	271.3
[O]CC(=O)C(=O)C(F)F	O=C(C[O-])C(=O)C(F)F	326.3